## Computed conformers (isolated molecules, atoms numbered as in the SMILES, hydrogens last, ±0.1 kcal/mol)

### CC(=O)CN(C)/C=C/S

| conformer | shape | energy above the lowest (kcal/mol) |
| --- | --- | --- |
| 1 | C1-C2-C4-N5 179°; C2-C4-N5-C6 69°; C4-N5-C7-C8 157°; C7-C8-S9-H20 112° | 0.00 |
| 2 | C1-C2-C4-N5 -49°; C2-C4-N5-C6 -63°; C4-N5-C7-C8 -155°; C7-C8-S9-H20 106° | 0.03 |
| 3 | C1-C2-C4-N5 -32°; C2-C4-N5-C6 146°; C4-N5-C7-C8 8°; C7-C8-S9-H20 -114° | 0.07 |
| 4 | C1-C2-C4-N5 178°; C2-C4-N5-C6 69°; C4-N5-C7-C8 150°; C7-C8-S9-H20 14° | 2.70 |

### CC(=O)CN(C)/C=C\[N+](=O)[O-]

| conformer | shape | energy above the lowest (kcal/mol) |
| --- | --- | --- |
| 1 | C1-C2-C4-N5 167°; C2-C4-N5-C6 80°; C4-N5-C7-C8 7°; C7-C8-N9-O10 12° | 0.00 |
| 2 | C1-C2-C4-N5 172°; C2-C4-N5-C6 84°; C4-N5-C7-C8 -26°; C7-C8-N9-O10 -20° | 0.95 |
| 3 | C1-C2-C4-N5 -37°; C2-C4-N5-C6 -76°; C4-N5-C7-C8 -158°; C7-C8-N9-O10 -161° | 1.73 |
| 4 | C1-C2-C4-N5 176°; C2-C4-N5-C6 -75°; C4-N5-C7-C8 177°; C7-C8-N9-O10 -19° | 2.54 |
| 5 | C1-C2-C4-N5 -32°; C2-C4-N5-C6 -77°; C4-N5-C7-C8 -24°; C7-C8-N9-O10 -12° | 2.66 |

### CC(=O)CN(C)/C=C/c1ccc(C)cc1

| conformer | shape | energy above the lowest (kcal/mol) |
| --- | --- | --- |
| 1 | C1-C2-C4-N5 31°; C2-C4-N5-C6 -150°; C4-N5-C7-C8 -8°; C7-C8-C9-C10 -157° | 0.00 |
| 2 | C1-C2-C4-N5 -51°; C2-C4-N5-C6 -62°; C4-N5-C7-C8 -152°; C7-C8-C9-C10 -160° | 0.21 |
| 3 | C1-C2-C4-N5 -52°; C2-C4-N5-C6 -61°; C4-N5-C7-C8 -151°; C7-C8-C9-C10 22° | 0.21 |
| 4 | C1-C2-C4-N5 -57°; C2-C4-N5-C6 -61°; C4-N5-C7-C8 -151°; C7-C8-C9-C10 18° | 0.24 |
| 5 | C1-C2-C4-N5 38°; C2-C4-N5-C6 72°; C4-N5-C7-C8 -147°; C7-C8-C9-C10 -157° | 0.73 |

### CC(=O)CN(C)/C=C\c1ccc(C)cc1

| conformer | shape | energy above the lowest (kcal/mol) |
| --- | --- | --- |
| 1 | C1-C2-C4-N5 -164°; C2-C4-N5-C6 -82°; C4-N5-C7-C8 17°; C7-C8-C9-C10 -120° | 0.00 |
| 2 | C1-C2-C4-N5 -47°; C2-C4-N5-C6 -66°; C4-N5-C7-C8 -54°; C7-C8-C9-C10 -33° | 1.28 |
| 3 | C1-C2-C4-N5 -57°; C2-C4-N5-C6 -57°; C4-N5-C7-C8 45°; C7-C8-C9-C10 -153° | 1.71 |
| 4 | C1-C2-C4-N5 -25°; C2-C4-N5-C6 -80°; C4-N5-C7-C8 -164°; C7-C8-C9-C10 44° | 1.80 |
| 5 | C1-C2-C4-N5 -88°; C2-C4-N5-C6 -67°; C4-N5-C7-C8 39°; C7-C8-C9-C10 40° | 2.04 |

### CC(=O)N/C=C\N(C)CC(C)C

| conformer | shape | energy above the lowest (kcal/mol) |
| --- | --- | --- |
| 1 | C1-C2-N4-C5 -175°; C2-N4-C5-C6 -179°; C5-C6-N7-C8 -146°; C6-N7-C9-C10 -163°; N7-C9-C10-C11 179° | 0.00 |
| 2 | C1-C2-N4-C5 -175°; C2-N4-C5-C6 -178°; C5-C6-N7-C8 -150°; C6-N7-C9-C10 83°; N7-C9-C10-C11 -59° | 2.20 |
| 3 | C1-C2-N4-C5 -173°; C2-N4-C5-C6 -178°; C5-C6-N7-C8 -151°; C6-N7-C9-C10 83°; N7-C9-C10-C11 -59° | 2.21 |
| 4 | C1-C2-N4-C5 4°; C2-N4-C5-C6 -178°; C5-C6-N7-C8 83°; C6-N7-C9-C10 91°; N7-C9-C10-C11 -60° | 3.58 |
| 5 | C1-C2-N4-C5 3°; C2-N4-C5-C6 180°; C5-C6-N7-C8 87°; C6-N7-C9-C10 93°; N7-C9-C10-C11 -59° | 3.60 |

### CC(=O)N/C=C/N(C)CF

| conformer | shape | energy above the lowest (kcal/mol) |
| --- | --- | --- |
| 1 | C1-C2-N4-C5 -178°; C2-N4-C5-C6 -179°; C5-C6-N7-C8 7°; C6-N7-C9-F10 -74° | 0.00 |
| 2 | C1-C2-N4-C5 -178°; C2-N4-C5-C6 1°; C5-C6-N7-C8 6°; C6-N7-C9-F10 -78° | 0.93 |
| 3 | C1-C2-N4-C5 180°; C2-N4-C5-C6 -179°; C5-C6-N7-C8 -135°; C6-N7-C9-F10 -73° | 1.53 |
| 4 | C1-C2-N4-C5 -1°; C2-N4-C5-C6 -171°; C5-C6-N7-C8 6°; C6-N7-C9-F10 -75° | 2.06 |